Bond strengths, computed (gas phase, 298.15 K, machine-learned potential, ±0.5 kcal/mol):

**C=NC(=O)Cc1ccc(N)cc1**

bond: radicals formed, bond dissociation enthalpy (kcal/mol)
C-N: C=[N] + Nc1ccc(C[C]=O)cc1, 74.5
C-C: C=N[C]=O + [CH2]c1ccc(N)cc1, 57.7
C-C: [CH2]C(=O)N=C + Nc1cc[c]cc1, 98.8
C-N: C=NC(=O)Cc1cc[c]cc1 + amino radical ([NH2]), 104.5
C-H: [CH]=NC(=O)Cc1ccc(N)cc1 + hydrogen atom ([H]), 98.4
C-H: C=NC(=O)[CH]c1ccc(N)cc1 + hydrogen atom ([H]), 81.3
C-H: C=NC(=O)Cc1[c]cc(N)cc1 + hydrogen atom ([H]), 113.1
C-H: C=NC(=O)Cc1c[c]c(N)cc1 + hydrogen atom ([H]), 113.3
N-H: C=NC(=O)Cc1ccc([NH])cc1 + hydrogen atom ([H]), 91.0

**C=NC(=O)Cc1ccc(OC)cc1**

C-N: C=[N] + COc1ccc(C[C]=O)cc1, 74.5
C-C: C=N[C]=O + [CH2]c1ccc(OC)cc1, 58.0
C-C: [CH2]C(=O)N=C + COc1cc[c]cc1, 98.6
C-O: C=NC(=O)Cc1cc[c]cc1 + methoxy radical (C[O]), 102.0
C-O: C=NC(=O)Cc1ccc([O])cc1 + methyl radical ([CH3]), 64.9
C-H: [CH]=NC(=O)Cc1ccc(OC)cc1 + hydrogen atom ([H]), 98.4
C-H: C=NC(=O)[CH]c1ccc(OC)cc1 + hydrogen atom ([H]), 82.1
C-H: C=NC(=O)Cc1[c]cc(OC)cc1 + hydrogen atom ([H]), 112.8
C-H: C=NC(=O)Cc1c[c]c(OC)cc1 + hydrogen atom ([H]), 112.6
C-H: [CH2]Oc1ccc(CC(=O)N=C)cc1 + hydrogen atom ([H]), 97.7

**C=NC(=O)Cc1ccccc1**

C-N: C=[N] + O=[C]Cc1ccccc1, 74.5
C-C: C=N[C]=O + benzyl radical ([CH2]c1ccccc1), 58.2
C-C: [CH2]C(=O)N=C + phenyl radical ([c]1ccccc1), 97.6
C-H: [CH]=NC(=O)Cc1ccccc1 + hydrogen atom ([H]), 98.5
C-H: C=NC(=O)[CH]c1ccccc1 + hydrogen atom ([H]), 83.8
C-H: C=NC(=O)Cc1[c]cccc1 + hydrogen atom ([H]), 113.0
C-H: C=NC(=O)Cc1c[c]ccc1 + hydrogen atom ([H]), 112.7
C-H: C=NC(=O)Cc1cc[c]cc1 + hydrogen atom ([H]), 113.0

**C=NC(=O)Cc1ccco1**

C-N: C=[N] + O=[C]Cc1ccco1, 75.0
C-C: C=N[C]=O + [CH2]c1ccco1, 54.4
C-C: [CH2]C(=O)N=C + [c]1ccco1, 106.2
C-H: [CH]=NC(=O)Cc1ccco1 + hydrogen atom ([H]), 101.6
C-H: C=NC(=O)[CH]c1ccco1 + hydrogen atom ([H]), 78.7
C-H: C=NC(=O)Cc1[c]cco1 + hydrogen atom ([H]), 120.3
C-H: C=NC(=O)Cc1c[c]co1 + hydrogen atom ([H]), 120.0
C-H: C=NC(=O)Cc1cc[c]o1 + hydrogen atom ([H]), 120.0